**Calculated conformers (isolated molecules, atoms numbered as in the SMILES, hydrogens last, ±0.4 kJ/mol)**

C#C[C@H]1[C@H]2[C@H](c3ccccc3)[C@@H]12

| conformer | shape | relative energy (kJ/mol) |
| --- | --- | --- |
| 1 | C4-C5-C6-C7 144° | 0.0 |
| 2 | C4-C5-C6-C7 56° | 8.0 |

C#CC[C@@H]1[C@H]2[C@H](Cc3ccccc3)[C@@H]12

| conformer | shape | relative energy (kJ/mol) |
| --- | --- | --- |
| 1 | C2-C3-C4-C5 36°; C5-C6-C7-C8 -36°; C6-C7-C8-C9 -89° | 0.0 |
| 2 | C2-C3-C4-C5 -86°; C5-C6-C7-C8 -38°; C6-C7-C8-C9 -90° | 1.5 |
| 3 | C2-C3-C4-C5 37°; C5-C6-C7-C8 83°; C6-C7-C8-C9 -97° | 1.8 |
| 4 | C2-C3-C4-C5 34°; C5-C6-C7-C8 -161°; C6-C7-C8-C9 -110° | 2.2 |
| 5 | C2-C3-C4-C5 -86°; C5-C6-C7-C8 85°; C6-C7-C8-C9 80° | 3.5 |

C#CC[C@H]1[C@H]2[C@@H](OC(C)=O)[C@@H]12

| conformer | shape | relative energy (kJ/mol) |
| --- | --- | --- |
| 1 | C2-C3-C4-C5 -154°; C5-C6-O7-C8 167°; C6-O7-C8-C9 -177° | 0.0 |
| 2 | C2-C3-C4-C5 84°; C5-C6-O7-C8 171°; C6-O7-C8-C9 -180° | 0.6 |
| 3 | C2-C3-C4-C5 83°; C5-C6-O7-C8 169°; C6-O7-C8-C9 180° | 0.7 |